Calculated dissociation curves (gas phase, molecules kept rigid in the shapes that they have in contact, zero with the same shapes far apart, from a machine-learned potential, ±0.004 eV)

Nc1ccccc1 and [SiH4], C···Si

distance (Å): energy (eV)
- 3.07: -0.058
- 3.27: -0.115
- 3.47: -0.129
- 3.67: -0.122
- 3.87: -0.106
- 4.17: -0.081
- 4.47: -0.059
- 4.97: -0.034
- 5.47: -0.019
- 6.47: -0.008
- 7.47: -0.003
- 9.47: -0.001

O=C=NC[SiH3] and O=c1cc[nH]c(=O)[nH]1, Si···O

- 3.11: -0.347
- 3.31: -0.443
- 3.51: -0.468
- 3.71: -0.450
- 3.91: -0.410
- 4.21: -0.337
- 4.51: -0.267
- 5.01: -0.176
- 5.51: -0.115
- 6.51: -0.052
- 7.51: -0.026
- 9.51: -0.010

O=C(O)[C@@H]1C=N1 and c1cnc[nH]1, H···N

- 1.31: -0.204
- 1.51: -0.608
- 1.71: -0.694
- 1.91: -0.648
- 2.11: -0.558
- 2.41: -0.418
- 2.71: -0.304
- 3.21: -0.179
- 3.71: -0.109
- 4.71: -0.046
- 5.71: -0.022
- 7.71: -0.008

CC#CC(=O)O and CBr, C···Br

- 3.41: -0.112
- 3.61: -0.169
- 3.81: -0.182
- 4.01: -0.174
- 4.21: -0.158
- 4.51: -0.129
- 4.81: -0.103
- 5.31: -0.071
- 5.81: -0.049
- 6.81: -0.025
- 7.81: -0.014
- 9.81: -0.006

CO[C@@H](O)S and C#N, O···H

- 1.65: -0.087
- 1.85: -0.197
- 2.05: -0.222
- 2.25: -0.209
- 2.45: -0.184
- 2.75: -0.144
- 3.05: -0.110
- 3.55: -0.070
- 4.05: -0.046
- 5.05: -0.021
- 6.05: -0.011
- 8.05: -0.004

C=COCSC and Clc1ccccc1, S···Cl

- 3.65: -0.147
- 3.85: -0.204
- 4.05: -0.218
- 4.25: -0.210
- 4.45: -0.192
- 4.75: -0.157
- 5.05: -0.125
- 5.55: -0.083
- 6.05: -0.055
- 7.05: -0.025
- 8.05: -0.012
- 10.05: -0.004